Calculated bond dissociation enthalpies (gas phase, 298.15 K, from a machine-learned potential, ±2 kJ/mol):

CC(C)c1ccc[nH]1

bond: radicals formed | bond dissociation enthalpy (kJ/mol)
C-C: methyl radical ([CH3]) + C[CH]c1ccc[nH]1 | 311
C-C: isopropyl radical (C[CH]C) + [c]1ccc[nH]1 | 453
C-H: [CH2]C(C)c1ccc[nH]1 + hydrogen atom ([H]) | 424
C-H: C[C](C)c1ccc[nH]1 + hydrogen atom ([H]) | 351
C-H: CC(C)c1[c]cc[nH]1 + hydrogen atom ([H]) | 499
C-H: CC(C)c1c[c]c[nH]1 + hydrogen atom ([H]) | 499
C-H: CC(C)c1cc[c][nH]1 + hydrogen atom ([H]) | 499
N-H: CC(C)C1=CC=C[N]1 + hydrogen atom ([H]) | 382

CCc1ccc(Br)[nH]1

C-C: methyl radical ([CH3]) + [CH2]c1ccc(Br)[nH]1 | 312
C-C: ethyl radical ([CH2]C) + Brc1cc[c][nH]1 | 461
C-Br: CCc1cc[c][nH]1 + bromine atom ([Br]) | 365
C-H: [CH2]Cc1ccc(Br)[nH]1 + hydrogen atom ([H]) | 423
C-H: C[CH]c1ccc(Br)[nH]1 + hydrogen atom ([H]) | 355
C-H: CCc1[c]cc(Br)[nH]1 + hydrogen atom ([H]) | 499
C-H: CCc1c[c]c(Br)[nH]1 + hydrogen atom ([H]) | 504
N-H: CCC1=CC=C(Br)[N]1 + hydrogen atom ([H]) | 365

CCc1ccc(C(F)(F)F)[nH]1

C-C: methyl radical ([CH3]) + [CH2]c1ccc(C(F)(F)F)[nH]1 | 317
C-C: ethyl radical ([CH2]C) + FC(F)(F)c1cc[c][nH]1 | 463
C-C: CCc1cc[c][nH]1 + F[C](F)F | 494
C-F: CCc1ccc([C](F)F)[nH]1 + fluorine atom ([F]) | 499
C-H: [CH2]Cc1ccc(C(F)(F)F)[nH]1 + hydrogen atom ([H]) | 424
C-H: C[CH]c1ccc(C(F)(F)F)[nH]1 + hydrogen atom ([H]) | 358
C-H: CCc1[c]cc(C(F)(F)F)[nH]1 + hydrogen atom ([H]) | 502
C-H: CCc1c[c]c(C(F)(F)F)[nH]1 + hydrogen atom ([H]) | 504
N-H: CCC1=CC=C(C(F)(F)F)[N]1 + hydrogen atom ([H]) | 393

CCc1ccc(CN)[nH]1

C-C: methyl radical ([CH3]) + [CH2]c1ccc(CN)[nH]1 | 310
C-C: ethyl radical ([CH2]C) + NCc1cc[c][nH]1 | 458
C-C: CCc1cc[c][nH]1 + [CH2]N | 437
C-N: [CH2]c1ccc(CC)[nH]1 + amino radical ([NH2]) | 299
C-H: [CH2]Cc1ccc(CN)[nH]1 + hydrogen atom ([H]) | 423
C-H: C[CH]c1ccc(CN)[nH]1 + hydrogen atom ([H]) | 354
C-H: CCc1[c]cc(CN)[nH]1 + hydrogen atom ([H]) | 498
C-H: CCc1c[c]c(CN)[nH]1 + hydrogen atom ([H]) | 498
C-H: CCc1ccc([CH]N)[nH]1 + hydrogen atom ([H]) | 346
N-H: CCc1ccc(C[NH])[nH]1 + hydrogen atom ([H]) | 420
N-H: CCC1=CC=C(CN)[N]1 + hydrogen atom ([H]) | 376

CCc1ccc(Cc2ccccc2)[nH]1

C-C: methyl radical ([CH3]) + [CH2]c1ccc(Cc2ccccc2)[nH]1 | 311
C-C: ethyl radical ([CH2]C) + [c]1ccc(Cc2ccccc2)[nH]1 | 459
C-C: CCc1cc[c][nH]1 + benzyl radical ([CH2]c1ccccc1) | 414
C-C: [CH2]c1ccc(CC)[nH]1 + phenyl radical ([c]1ccccc1) | 368
C-H: [CH2]Cc1ccc(Cc2ccccc2)[nH]1 + hydrogen atom ([H]) | 423
C-H: C[CH]c1ccc(Cc2ccccc2)[nH]1 + hydrogen atom ([H]) | 354
C-H: CCc1[c]cc(Cc2ccccc2)[nH]1 + hydrogen atom ([H]) | 498
C-H: CCc1c[c]c(Cc2ccccc2)[nH]1 + hydrogen atom ([H]) | 499
C-H: CCc1ccc([CH]c2ccccc2)[nH]1 + hydrogen atom ([H]) | 332
C-H: CCc1ccc(Cc2[c]cccc2)[nH]1 + hydrogen atom ([H]) | 471
C-H: CCc1ccc(Cc2c[c]ccc2)[nH]1 + hydrogen atom ([H]) | 470
C-H: CCc1ccc(Cc2cc[c]cc2)[nH]1 + hydrogen atom ([H]) | 472
N-H: CCC1=CC=C(Cc2ccccc2)[N]1 + hydrogen atom ([H]) | 373

CCc1ccc(F)[nH]1

C-C: methyl radical ([CH3]) + [CH2]c1ccc(F)[nH]1 | 311
C-C: ethyl radical ([CH2]C) + Fc1cc[c][nH]1 | 462
C-F: CCc1cc[c][nH]1 + fluorine atom ([F]) | 540
C-H: [CH2]Cc1ccc(F)[nH]1 + hydrogen atom ([H]) | 423
C-H: C[CH]c1ccc(F)[nH]1 + hydrogen atom ([H]) | 355
C-H: CCc1[c]cc(F)[nH]1 + hydrogen atom ([H]) | 499
C-H: CCc1c[c]c(F)[nH]1 + hydrogen atom ([H]) | 507
N-H: CCC1=CC=C(F)[N]1 + hydrogen atom ([H]) | 345

CCc1ccc(NC(C)=O)[nH]1

C-C: methyl radical ([CH3]) + [CH2]c1ccc(NC(C)=O)[nH]1 | 310
C-C: ethyl radical ([CH2]C) + CC(=O)Nc1cc[c][nH]1 | 462
C-N: CCc1cc[c][nH]1 + CC([NH])=O | 498
C-N: CCc1ccc([NH])[nH]1 + acetyl radical (C[C]=O) | 309
C-C: CCc1ccc(N[C]=O)[nH]1 + methyl radical ([CH3]) | 378
C-H: [CH2]Cc1ccc(NC(C)=O)[nH]1 + hydrogen atom ([H]) | 424
C-H: C[CH]c1ccc(NC(C)=O)[nH]1 + hydrogen atom ([H]) | 354
C-H: CCc1[c]cc(NC(C)=O)[nH]1 + hydrogen atom ([H]) | 499
C-H: CCc1c[c]c(NC(C)=O)[nH]1 + hydrogen atom ([H]) | 501
N-H: CCc1ccc([N]C(C)=O)[nH]1 + hydrogen atom ([H]) | 337
C-H: [CH2]C(=O)Nc1ccc(CC)[nH]1 + hydrogen atom ([H]) | 406
N-H: CCC1=CC=C(NC(C)=O)[N]1 + hydrogen atom ([H]) | 347

CCc1ccc(O)[nH]1

C-C: methyl radical ([CH3]) + [CH2]c1ccc(O)[nH]1 | 307
C-C: ethyl radical ([CH2]C) + Oc1cc[c][nH]1 | 460
C-O: CCc1cc[c][nH]1 + hydroxyl radical ([OH]) | 482
C-H: [CH2]Cc1ccc(O)[nH]1 + hydrogen atom ([H]) | 423
C-H: C[CH]c1ccc(O)[nH]1 + hydrogen atom ([H]) | 351
C-H: CCc1[c]cc(O)[nH]1 + hydrogen atom ([H]) | 498
C-H: CCc1c[c]c(O)[nH]1 + hydrogen atom ([H]) | 502
O-H: CCc1ccc([O])[nH]1 + hydrogen atom ([H]) | 275
N-H: CCC1=CC=C(O)[N]1 + hydrogen atom ([H]) | 324